# Calculated geometry and vibrations (gas phase, Å, at the energy minimum)

## C[C@H](c1ccncc1S(N)(=O)=O)[C@H]1NC[C@@H]2CCCC[C@H]2S1, C15H23N3O2S2

45
C[C@H](c1ccncc1S(N)(=O)=O)[C@H]1NC[C@@H]2CCCC[C@H]2S1
C 1.846 2.263 1.523
C 0.910 1.056 1.528
C 1.437 -0.009 2.463
C 2.655 -0.627 2.191
C 3.148 -1.606 3.039
N 2.524 -2.018 4.145
C 1.363 -1.430 4.424
C 0.791 -0.437 3.627
S -0.722 0.266 4.201
N -1.809 -0.131 3.017
O -0.620 1.690 4.169
O -1.075 -0.423 5.400
C 0.701 0.456 0.133
N -0.039 -0.773 0.225
C -0.296 -1.418 -1.051
C -1.073 -0.588 -2.071
C -1.297 -1.387 -3.354
C -2.058 -0.577 -4.397
C -1.333 0.730 -4.701
C -1.105 1.539 -3.428
C -0.349 0.715 -2.393
S -0.107 1.737 -0.912
H 1.958 2.647 2.535
H 2.832 1.992 1.145
H 1.448 3.058 0.895
H -0.063 1.393 1.879
H 3.221 -0.353 1.311
H 4.093 -2.088 2.821
H 0.853 -1.748 5.322
H -2.358 -0.934 3.294
H -2.396 0.672 2.826
H 1.665 0.233 -0.335
H -0.898 -0.617 0.741
H 0.672 -1.690 -1.486
H -0.827 -2.351 -0.856
H -2.048 -0.327 -1.641
H -1.832 -2.310 -3.119
H -0.324 -1.682 -3.763
H -3.059 -0.353 -4.018
H -2.187 -1.161 -5.309
H -1.898 1.323 -5.421
H -0.367 0.506 -5.163
H -0.553 2.455 -3.644
H -2.068 1.836 -3.003
H 0.644 0.472 -2.790

Vibrational wavenumbers, cm⁻¹: 24, 37, 43, 68, 73, 113, 118, 136, 154, 174, 186, 215, 220, 232, 255, 274, 288, 311, 321, 333, 335, 358, 373, 379, 409, 433, 459, 467, 469, 512, 527, 545, 562, 585, 597, 614, 697, 715, 742, 760, 770, 802, 822, 828, 857, 858, 871, 885, 889, 930, 956, 967, 974, 985, 1009, 1030, 1048, 1065, 1067, 1070, 1097, 1104, 1107, 1126, 1128, 1135, 1148, 1164, 1185, 1194, 1200, 1216, 1230, 1237, 1246, 1256, 1266, 1290, 1299, 1310, 1314, 1326, 1346, 1364, 1370, 1377, 1383, 1386, 1389, 1395, 1397, 1407, 1417, 1441, 1483, 1491, 1492, 1495, 1498, 1505, 1507, 1516, 1520, 1593, 1599, 1632, 2991, 3000, 3006, 3015, 3020, 3024, 3024, 3028, 3042, 3063, 3076, 3078, 3079, 3084, 3110, 3126, 3136, 3175, 3196, 3207, 3505, 3509, 3618
Zero-point energy: 996 kJ/mol
Entropy at 298.15 K (vibrations below 60 cm^-1 counted as 60): 619.7 J/(mol K)
Rotational constants (GHz): 0.477, 0.131, 0.126

## C[C@H](c1ccncn1)[C@@H](O)NN, C7H12N4O

24
C[C@H](c1ccncn1)[C@@H](O)NN
C 1.042 -2.006 0.668
C 0.786 -0.530 0.372
C -0.674 -0.201 0.495
C -1.171 0.613 1.507
C -2.538 0.831 1.539
N -3.373 0.302 0.640
C -2.800 -0.451 -0.293
N -1.504 -0.739 -0.411
C 1.311 -0.151 -1.017
O 0.752 -0.905 -2.051
N 1.028 1.258 -1.282
N 1.883 2.086 -0.493
H 0.743 -2.251 1.686
H 2.102 -2.233 0.557
H 0.483 -2.635 -0.020
H 1.329 0.089 1.085
H -0.511 1.061 2.235
H -2.986 1.451 2.305
H -3.456 -0.881 -1.039
H 2.391 -0.347 -1.034
H -0.192 -1.000 -1.844
H 1.178 1.402 -2.275
H 2.762 2.264 -0.968
H 1.417 2.972 -0.363

Vibrational wavenumbers, cm⁻¹: 46, 55, 111, 150, 196, 214, 230, 260, 279, 297, 349, 374, 485, 501, 540, 590, 633, 686, 719, 784, 809, 835, 858, 914, 981, 982, 999, 1015, 1021, 1074, 1098, 1098, 1122, 1164, 1184, 1190, 1214, 1254, 1292, 1303, 1326, 1352, 1389, 1408, 1411, 1429, 1461, 1496, 1502, 1511, 1517, 1602, 1637, 1673, 2984, 3044, 3083, 3119, 3138, 3176, 3190, 3210, 3459, 3487, 3584, 3630
Zero-point energy: 531 kJ/mol
Entropy at 298.15 K (vibrations below 60 cm^-1 counted as 60): 439.9 J/(mol K)
Rotational constants (GHz): 1.437, 0.695, 0.630

## C[C@H](c1ccncn1)[C@H]1CC[C@@H](Sc2ncc3n[nH]cc3n2)S1, C15H16N6S2

39
C[C@H](c1ccncn1)[C@H]1CC[C@@H](Sc2ncc3n[nH]cc3n2)S1
C 3.016 3.146 -0.025
C 1.649 2.588 0.365
C 1.189 3.214 1.656
C 0.086 4.059 1.715
C -0.243 4.594 2.950
N 0.452 4.322 4.057
C 1.487 3.498 3.891
N 1.895 2.930 2.758
C 1.678 1.066 0.511
C 0.335 0.454 0.899
C 0.361 -0.999 0.456
C 0.838 -0.996 -0.993
S -0.453 -0.520 -2.175
C -1.389 -2.002 -2.263
N -2.459 -1.855 -3.124
C -3.239 -2.885 -3.312
C -2.972 -4.102 -2.643
N -3.619 -5.277 -2.681
N -2.899 -6.032 -1.845
C -1.835 -5.424 -1.272
C -1.851 -4.132 -1.782
N -1.035 -3.060 -1.579
S 2.139 0.268 -1.077
H 3.338 2.728 -0.978
H 3.752 2.897 0.739
H 2.978 4.231 -0.124
H 0.922 2.833 -0.413
H -0.491 4.288 0.830
H -1.088 5.261 3.063
H 2.061 3.265 4.778
H 2.437 0.803 1.249
H -0.467 0.981 0.376
H 0.165 0.554 1.971
H -0.606 -1.491 0.540
H 1.084 -1.559 1.054
H 1.238 -1.958 -1.302
H -4.080 -2.772 -3.986
H -3.189 -6.983 -1.700
H -1.184 -5.932 -0.584

Vibrational wavenumbers, cm⁻¹: 15, 24, 30, 42, 53, 78, 81, 118, 167, 176, 198, 214, 220, 244, 249, 270, 288, 353, 363, 370, 404, 411, 427, 432, 464, 525, 566, 574, 595, 611, 627, 672, 685, 697, 717, 726, 736, 753, 763, 792, 811, 813, 820, 859, 885, 933, 938, 954, 958, 968, 983, 985, 1006, 1021, 1041, 1048, 1070, 1072, 1099, 1116, 1136, 1148, 1161, 1178, 1185, 1192, 1201, 1231, 1242, 1262, 1271, 1284, 1312, 1317, 1328, 1339, 1345, 1363, 1374, 1390, 1406, 1408, 1422, 1433, 1483, 1492, 1497, 1500, 1504, 1512, 1534, 1557, 1601, 1629, 1648, 3036, 3039, 3043, 3044, 3073, 3100, 3116, 3118, 3120, 3126, 3173, 3174, 3187, 3205, 3283, 3658
Zero-point energy: 798 kJ/mol
Entropy at 298.15 K (vibrations below 60 cm^-1 counted as 60): 611.0 J/(mol K)
Rotational constants (GHz): 0.558, 0.088, 0.084

## C[C@H](c1ccncn1)[C@@H]1CC[C@@H](Sc2ncc3n[nH]cc3n2)S1, C15H16N6S2

39
C[C@H](c1ccncn1)[C@@H]1CC[C@@H](Sc2ncc3n[nH]cc3n2)S1
C 4.670 0.334 -0.179
C 3.440 0.576 0.689
C 2.884 -0.688 1.285
C 2.796 -1.888 0.582
C 2.213 -2.964 1.231
N 1.751 -2.889 2.482
C 1.900 -1.703 3.070
N 2.439 -0.603 2.546
C 2.377 1.393 -0.076
C 1.099 1.694 0.714
C 0.065 0.623 0.393
C 0.082 0.430 -1.118
S -0.843 1.703 -2.022
C -2.490 1.169 -1.744
N -3.392 2.023 -2.349
C -4.663 1.745 -2.241
C -5.076 0.599 -1.522
N -6.306 0.120 -1.277
N -6.052 -0.974 -0.553
C -4.746 -1.232 -0.313
C -4.062 -0.201 -0.946
N -2.734 0.084 -1.054
S 1.821 0.576 -1.621
H 4.418 -0.223 -1.081
H 5.429 -0.225 0.367
H 5.101 1.286 -0.487
H 3.724 1.197 1.542
H 3.151 -1.975 -0.433
H 2.108 -3.921 0.736
H 1.543 -1.622 4.088
H 2.861 2.323 -0.373
H 1.314 1.736 1.782
H 0.711 2.664 0.401
H -0.933 0.895 0.730
H 0.329 -0.326 0.863
H -0.304 -0.540 -1.417
H -5.373 2.412 -2.714
H -6.833 -1.523 -0.238
H -4.422 -2.083 0.257

Vibrational wavenumbers, cm⁻¹: 19, 28, 36, 64, 66, 84, 100, 114, 144, 164, 218, 222, 231, 247, 252, 268, 326, 358, 372, 374, 390, 426, 432, 464, 484, 540, 553, 585, 595, 614, 626, 672, 683, 696, 710, 731, 733, 746, 764, 784, 792, 813, 820, 854, 861, 920, 938, 946, 954, 968, 980, 1002, 1008, 1018, 1022, 1043, 1070, 1075, 1099, 1110, 1123, 1144, 1159, 1184, 1188, 1194, 1202, 1207, 1251, 1271, 1278, 1291, 1296, 1317, 1332, 1338, 1343, 1345, 1369, 1394, 1407, 1415, 1421, 1433, 1483, 1492, 1496, 1499, 1510, 1516, 1534, 1557, 1596, 1629, 1648, 3037, 3047, 3054, 3065, 3070, 3110, 3114, 3116, 3119, 3122, 3174, 3176, 3186, 3226, 3284, 3659
Zero-point energy: 799 kJ/mol
Entropy at 298.15 K (vibrations below 60 cm^-1 counted as 60): 605.0 J/(mol K)
Rotational constants (GHz): 0.429, 0.122, 0.102